Calculated deprotonation enthalpies of C=C(CC(=O)O)C1CC1 (gas phase, 298.15 K, from a machine-learned potential, ±0.02 eV)

ion formed,atom,deprotonation enthalpy (eV)
C=C(CC(=O)[O-])C1CC1,O,14.850
C=C([CH-]C(=O)O)C1CC1,C,15.407